**Conformers (calculated, isolated molecules, atoms numbered as in the SMILES, hydrogens last, ±0.4 kJ/mol)**

**C=CCC[C@H](Br)c1ccc(C(F)(F)F)cc1**

conformer,shape,energy above the lowest (kJ/mol)
1,C1-C2-C3-C4 -121°; C2-C3-C4-C5 62°; C3-C4-C5-Br6 -177°; C4-C5-C7-C8 -122°; C9-C10-C11-F12 -93°,0.00
2,C1-C2-C3-C4 116°; C2-C3-C4-C5 177°; C3-C4-C5-Br6 -176°; C4-C5-C7-C8 -122°; C9-C10-C11-F12 -98°,3.75
3,C1-C2-C3-C4 -119°; C2-C3-C4-C5 -179°; C3-C4-C5-Br6 -175°; C4-C5-C7-C8 56°; C9-C10-C11-F12 -36°,4.08
4,C1-C2-C3-C4 -1°; C2-C3-C4-C5 180°; C3-C4-C5-Br6 -176°; C4-C5-C7-C8 54°; C9-C10-C11-F12 -35°,4.80
5,C1-C2-C3-C4 11°; C2-C3-C4-C5 69°; C3-C4-C5-Br6 -176°; C4-C5-C7-C8 -117°; C9-C10-C11-F12 -33°,4.89

**CS[C@H]1CC[C@H](C)C1**

conformer,shape,energy above the lowest (kJ/mol)
1,C1-S2-C3-C4 61°,0.00
2,C1-S2-C3-C4 176°,1.00
3,C1-S2-C3-C4 74°,1.12
4,C1-S2-C3-C4 177°,1.33
5,C1-S2-C3-C4 -67°,1.94

**CS[C@H]1CC[C@@H](C)C1**

conformer,shape,energy above the lowest (kJ/mol)
1,C1-S2-C3-C4 176°,0.00
2,C1-S2-C3-C4 176°,0.36
3,C1-S2-C3-C4 64°,0.62
4,C1-S2-C3-C4 -56°,2.16
5,C1-S2-C3-C4 -66°,2.71